Computed tautomeric equilibria (gas phase, 298.15 K, machine-learned potential, ±0.5 kcal/mol):

tautomer A: tautomer B, ΔH (A to B) (kcal/mol), ΔG (A to B) (kcal/mol), B at equilibrium (%)
O=C(CB(O)O)N=CC1CCC1: OB(O)C=C(O)N=CC1CCC1, 9.9, 10.7, <1
O=C(CBr)N=CB(O)O: OB(O)C=NC(O)=CBr, 8.6, 9.2, <1
O=C(CBr)N=CC(F)(F)F: OC(=CBr)N=CC(F)(F)F, 8.2, 8.7, <1
O=C(CC(F)(F)F)N=Cc1ccccc1: OC(=CC(F)(F)F)N=Cc1ccccc1, 11.1, 11.3, <1
O=C(CC(F)F)N=CCO: OCC=NC(O)=CC(F)F, 13.9, 13.9, <1
O=C(CC1CCC1)N=Cc1cccs1: OC(=CC1CCC1)N=Cc1cccs1, 12.8, 13.0, <1
O=C(CCCO)N=CCCl: OCCC=C(O)N=CCCl, 10.6, 10.8, <1
O=C(CCO)N=CCCO: OCC=C(O)N=CCCO, 12.6, 12.8, <1
O=C(CCO)N=Cc1ccccc1: OCC=C(O)N=Cc1ccccc1, 13.1, 13.0, <1
O=C(CCO)N=Cc1cccs1: OCC=C(O)N=Cc1cccs1, 12.3, 12.5, <1
O=C(CCc1ccccc1)N=CB(O)O: OB(O)C=NC(O)=CCc1ccccc1, 11.6, 11.0, <1
O=C(CCl)N=CC(F)(F)F: OC(=CCl)N=CC(F)(F)F, 6.7, 7.5, <1